# Conformers (computed, gas phase, atoms numbered as in the SMILES, hydrogens last, from a machine-learned potential, ±0.004 eV)

## CC(=O)/C=C\[C@@H]1C[C@H]1C#N

| conformer | shape | relative energy (eV) |
| --- | --- | --- |
| 1 | C1-C2-C4-C5 -176°; C4-C5-C6-C7 -144° | 0.000 |
| 2 | C1-C2-C4-C5 -3°; C4-C5-C6-C7 -152° | 0.097 |
| 3 | C1-C2-C4-C5 -178°; C4-C5-C6-C7 36° | 0.103 |

## NC[C@@H]1[C@@H]2[C@@H](N)CCC[C@@H](N)[C@@]21O[C@@H](OC(F)(F)F)C1CCCC1

| conformer | shape | relative energy (eV) |
| --- | --- | --- |
| 1 | H25-N1-C2-C3 -63°; N1-C2-C3-C4 -72°; C4-C5-N6-H32 -65°; C9-C10-N11-H41 -52°; C10-C12-O13-C14 -114°; hydrogen bond N11-H···O15 2.23 Å | 0.000 |
| 2 | H25-N1-C2-C3 -65°; N1-C2-C3-C4 -71°; C4-C5-N6-H32 62°; C9-C10-N11-H41 -48°; C10-C12-O13-C14 -68° | 0.145 |
| 3 | H25-N1-C2-C3 -59°; N1-C2-C3-C4 -83°; C4-C5-N6-H32 179°; C9-C10-N11-H41 63°; C10-C12-O13-C14 -111°; hydrogen bond N11-H···O15 2.22 Å | 0.159 |
| 4 | H25-N1-C2-C3 -61°; N1-C2-C3-C4 -72°; C4-C5-N6-H32 59°; C9-C10-N11-H41 171°; C10-C12-O13-C14 67° | 0.186 |
| 5 | H25-N1-C2-C3 -170°; N1-C2-C3-C4 -77°; C4-C5-N6-H32 77°; C9-C10-N11-H41 62°; C10-C12-O13-C14 64° | 0.211 |

## NC[C@@H]1[C@@H]2[C@@H](N)CCC[C@@H](N)[C@]21O[C@H](OC(F)(F)F)C1CCCC1

| conformer | shape | relative energy (eV) |
| --- | --- | --- |
| 1 | H25-N1-C2-C3 57°; N1-C2-C3-C4 -70°; C4-C5-N6-H32 61°; C9-C10-N11-H41 -165°; C10-C12-O13-C14 92° | 0.000 |
| 2 | H25-N1-C2-C3 60°; N1-C2-C3-C4 -75°; C4-C5-N6-H32 173°; C9-C10-N11-H41 -168°; C10-C12-O13-C14 95° | 0.080 |
| 3 | H25-N1-C2-C3 53°; N1-C2-C3-C4 161°; C4-C5-N6-H32 -177°; C9-C10-N11-H41 -163°; C10-C12-O13-C14 92° | 0.117 |
| 4 | H25-N1-C2-C3 171°; N1-C2-C3-C4 161°; C4-C5-N6-H32 59°; C9-C10-N11-H41 -165°; C10-C12-O13-C14 92° | 0.142 |
| 5 | H25-N1-C2-C3 -177°; N1-C2-C3-C4 -72°; C4-C5-N6-H32 60°; C9-C10-N11-H41 -72°; C10-C12-O13-C14 92° | 0.157 |

## NC[C@@H]1[C@@H]2[C@H](N)CCC[C@@H](N)[C@@]21O[C@@H](OC(F)(F)F)C1CCCC1

| conformer | shape | relative energy (eV) |
| --- | --- | --- |
| 1 | H25-N1-C2-C3 -56°; N1-C2-C3-C4 -72°; C4-C5-N6-H32 58°; C9-C10-N11-H41 -71°; C10-C12-O13-C14 -88°; hydrogen bond N6-H···N1 2.19 Å; hydrogen bond N11-H···O15 2.21 Å | 0.000 |
| 2 | H25-N1-C2-C3 51°; N1-C2-C3-C4 -69°; C4-C5-N6-H32 51°; C9-C10-N11-H41 174°; C10-C12-O13-C14 66°; hydrogen bond N1-H···N6 2.27 Å | 0.101 |
| 3 | H25-N1-C2-C3 67°; N1-C2-C3-C4 148°; C4-C5-N6-H32 173°; C9-C10-N11-H41 -41°; C10-C12-O13-C14 86° | 0.143 |
| 4 | H25-N1-C2-C3 67°; N1-C2-C3-C4 148°; C4-C5-N6-H32 169°; C9-C10-N11-H41 -55°; C10-C12-O13-C14 -135° | 0.148 |
| 5 | H25-N1-C2-C3 -69°; N1-C2-C3-C4 -91°; C4-C5-N6-H32 23°; C9-C10-N11-H41 -48°; C10-C12-O13-C14 90° | 0.171 |

## N#CC1=C[C@@H](CN)C1

| conformer | shape | relative energy (eV) |
| --- | --- | --- |
| 1 | C4-C5-C6-N7 -69°; C5-C6-N7-H13 172° | 0.000 |
| 2 | C4-C5-C6-N7 52°; C5-C6-N7-H13 -68° | 0.004 |
| 3 | C4-C5-C6-N7 173°; C5-C6-N7-H13 -67° | 0.011 |
| 4 | C4-C5-C6-N7 -71°; C5-C6-N7-H13 61° | 0.018 |
| 5 | C4-C5-C6-N7 48°; C5-C6-N7-H13 -57° | 0.026 |

## N#C[C@@H]1CC[C@@H]2C[C@@H](CCCc3ncnnc3Br)[C@@H]2C1

| conformer | shape | relative energy (eV) |
| --- | --- | --- |
| 1 | C7-C8-C9-C10 174°; C8-C9-C10-C11 178°; C9-C10-C11-C12 180°; C10-C11-C12-N13 96°; C2 on C3 axial; C7 on C6 axial; C8 on C19 axial | 0.000 |
| 2 | C7-C8-C9-C10 174°; C8-C9-C10-C11 177°; C9-C10-C11-C12 63°; C10-C11-C12-N13 -101°; C2 on C3 axial; C7 on C6 axial; C8 on C19 axial | 0.005 |
| 3 | C7-C8-C9-C10 -95°; C8-C9-C10-C11 58°; C9-C10-C11-C12 -172°; C10-C11-C12-N13 -100° | 0.007 |
| 4 | C7-C8-C9-C10 -69°; C8-C9-C10-C11 179°; C9-C10-C11-C12 179°; C10-C11-C12-N13 94° | 0.014 |
| 5 | C7-C8-C9-C10 176°; C8-C9-C10-C11 -179°; C9-C10-C11-C12 -60°; C10-C11-C12-N13 101°; C2 on C3 axial; C7 on C6 axial; C8 on C19 axial | 0.033 |